# Computed tautomers (isolated molecules, 298.15 K, ±0.4 kcal/mol)

{"tautomer_a": "NCCC(O)CC(N)=O", "tautomer_b": "NCCC(O)C=C(N)O", "delta_h_a_to_b_kcal_per_mol": 21.6, "delta_g_a_to_b_kcal_per_mol": 21.8}
{"tautomer_a": "NCCC(O)CC(N)=O", "tautomer_b": "N=C(O)CC(O)CCN", "delta_h_a_to_b_kcal_per_mol": 14.5, "delta_g_a_to_b_kcal_per_mol": 14.6}